Deprotonation enthalpies (calculated, isolated molecules, 298.15 K, ±0.02 eV)

**CC(=O)c1cocc1C=O**

| ion formed | atom | deprotonation enthalpy (eV) |
| --- | --- | --- |
| [CH2-]C(=O)c1cocc1C=O | C | 15.411 |

**CC(=O)c1cocc1Cl**

| ion formed | atom | deprotonation enthalpy (eV) |
| --- | --- | --- |
| [CH2-]C(=O)c1cocc1Cl | C | 15.597 |

**CC(=O)c1cocc1S**

| ion formed | atom | deprotonation enthalpy (eV) |
| --- | --- | --- |
| CC(=O)c1cocc1[S-] | S | 14.510 |

**CC(=O)c1cocc1S(C)(=O)=O**

| ion formed | atom | deprotonation enthalpy (eV) |
| --- | --- | --- |
| [CH2-]C(=O)c1cocc1S(C)(=O)=O | C | 15.196 |
| [CH2-]S(=O)(=O)c1cocc1C(C)=O | C | 15.426 |